## Electron affinities of radicals (computed, isolated molecules, 298.15 K, ±0.5 kcal/mol)

| radical | anion | electron affinity (kcal/mol) |
| --- | --- | --- |
| C=CCOC(=O)[CH]Cc1ccccc1 | C=CCOC(=O)[CH-]Cc1ccccc1 | 43.6 |
| C#Cc1coc(C([CH2])=O)n1 | C#Cc1coc(C([CH2-])=O)n1 | 54.2 |
| CC[N]C(N)=O | CC[N-]C(N)=O | 55.1 |
| CCNC([NH])=O | CCNC([NH-])=O | 58.2 |
| COC(=O)N([O])C(O)(Oc1ncsn1)P(C)C[N+](=O)[O-] | COC(=O)N([O-])C(O)(Oc1ncsn1)P(C)C[N+](=O)[O-] | 61.6 |
| [C]#Cc1coc(C(C)=O)n1 | [C-]#Cc1coc(C(C)=O)n1 | 81.5 |
| [NH]S(=O)(=O)C1(C(F)(F)NC(=O)c2ccnnc2)CNC2OCCC21 | [NH-]S(=O)(=O)C1(C(F)(F)NC(=O)c2ccnnc2)CNC2OCCC21 | 103.3 |
| NS(=O)(=O)C1(C(F)(F)[N]C(=O)c2ccnnc2)CNC2OCCC21 | NS(=O)(=O)C1(C(F)(F)[N-]C(=O)c2ccnnc2)CNC2OCCC21 | 107.2 |